Conformers of C[C@H](Cl)[C@@H](C)N1CC[C@H]2[C@H](N)[C@@H](NN)CCC[C@@H]21 (computed, isolated molecules, atoms numbered as in the SMILES, hydrogens last, machine-learned potential, ±0.004 eV)

| conformer | shape | relative energy (eV) |
| --- | --- | --- |
| 1 | C1-C2-C4-C5 179°; C2-C4-N6-C7 148°; C9-C10-N11-H33 -169°; C10-C12-N13-N14 -167°; C12-N13-N14-H37 -91° | 0.000 |
| 2 | C1-C2-C4-C5 179°; C2-C4-N6-C7 147°; C9-C10-N11-H33 -171°; C10-C12-N13-N14 -164°; C12-N13-N14-H37 85° | 0.006 |
| 3 | C1-C2-C4-C5 179°; C2-C4-N6-C7 147°; C9-C10-N11-H33 64°; C10-C12-N13-N14 -74°; C12-N13-N14-H37 -83° | 0.059 |
| 4 | C1-C2-C4-C5 -172°; C2-C4-N6-C7 -55°; C9-C10-N11-H33 50°; C10-C12-N13-N14 -166°; C12-N13-N14-H37 31° | 0.103 |
| 5 | C1-C2-C4-C5 62°; C2-C4-N6-C7 66°; C9-C10-N11-H33 -66°; C10-C12-N13-N14 -165°; C12-N13-N14-H37 30° | 0.133 |